Proton affinities (calculated, isolated molecules, 298.15 K, from a machine-learned potential, ±0.4 kcal/mol)

COc1nc(C=O)cs1

ion formed,atom,proton affinity (kcal/mol)
COc1[nH+]c(C=O)cs1,N,215.4
COc1nc(C=[OH+])cs1,O,206.0
C[OH+]c1nc(C=O)cs1,O,169.0

N,N-dimethylformamide (CN(C)C=O)

ion formed,atom,proton affinity (kcal/mol)
CN(C)C=[OH+],O,211.9

COC(=O)CCN

ion formed,atom,proton affinity (kcal/mol)
COC(=O)CC[NH3+],N,225.3

Nc1ccncc1S

ion formed,atom,proton affinity (kcal/mol)
Nc1cc[nH+]cc1S,N,232.3
[NH3+]c1ccncc1S,N,201.1
Nc1ccncc1[SH2+],S,184.1

C#Cc1cnn[nH]1

ion formed,atom,proton affinity (kcal/mol)
C#Cc1c[nH+]n[nH]1,N,212.5
C#Cc1cn[nH+][nH]1,N,200.7

O=C(O)C1C=CCCC1

ion formed,atom,proton affinity (kcal/mol)
OC(=[OH+])C1C=CCCC1,O,199.4